Electron affinities of radicals, calculated (isolated molecules, 298.15 K, from a machine-learned potential, ±0.5 kcal/mol)

radical,anion,electron affinity (kcal/mol)
C[C]1CCC(CCO)C1=O,C[C-]1CCC(CCO)C1=O,49.1
CC1CC[C](CCO)C1=O,CC1CC[C-](CCO)C1=O,48.5
CC1CCC(CC[O])C1=O,CC1CCC(CC[O-])C1=O,49.3